## Calculated conformers (gas phase, atoms numbered as in the SMILES, hydrogens last, ±0.4 kJ/mol)

### C=CCc1ccc(-c2ccco2)cc1

conformer	shape	energy above the lowest (kJ/mol)
1	C1-C2-C3-C4 0°; C2-C3-C4-C5 89°; C6-C7-C8-C9 0°	0.00
2	C1-C2-C3-C4 1°; C2-C3-C4-C5 -89°; C6-C7-C8-C9 170°	0.12
3	C1-C2-C3-C4 121°; C2-C3-C4-C5 -55°; C6-C7-C8-C9 9°	0.41
4	C1-C2-C3-C4 121°; C2-C3-C4-C5 118°; C6-C7-C8-C9 10°	0.75
5	C1-C2-C3-C4 -120°; C2-C3-C4-C5 83°; C6-C7-C8-C9 -172°	1.32

### C=CCc1ccc(C(C)=O)cc1

conformer	shape	energy above the lowest (kJ/mol)
1	C1-C2-C3-C4 0°; C2-C3-C4-C5 -92°; C6-C7-C8-C9 0°	0.00
2	C1-C2-C3-C4 120°; C2-C3-C4-C5 120°; C6-C7-C8-C9 -3°	0.44
3	C1-C2-C3-C4 120°; C2-C3-C4-C5 99°; C6-C7-C8-C9 -180°	0.83